Reaction enthalpies from bond strengths, computed (gas phase, 298.15 K, bond dissociation enthalpies in kcal/mol, ±0.4 kcal/mol):

CC(N)CCF + O → NO + CCCCF; broken N-C in CC(N)CCF 86.3, O-H in O 118.6; formed N-O in NO 63.6, C-H in CCCCF 98.9; ΔH 204.9 - 162.5 = 42.4 kcal/mol